# Electron affinities of radicals (calculated, isolated molecules, 298.15 K, ±0.6 kcal/mol)

radical: anion | electron affinity (kcal/mol)
- CCc1cccc(O[CH]C(=O)OC)c1: CCc1cccc(O[CH-]C(=O)OC)c1 | 38.9
- CCc1cccc(O[CH]C(C)=O)c1: CCc1cccc(O[CH-]C(C)=O)c1 | 39.2
- [CH2]C(=O)COc1cccc(CC)c1: [CH2-]C(=O)COc1cccc(CC)c1 | 50.3